# Geometry of CC(=O)N[C@H]1CCC=C[C@@H]1F, C8H12FNO, calculated (gas phase, Å, at the energy minimum)

23
C8H12FNO
H 1.02 -0.25 1.64
F -0.85 0.27 -2.42
H -3.09 0.89 2.93
C -1.57 0.93 1.45
H 1.34 -0.75 -3.27
H -3.39 2.00 1.60
H -3.64 0.26 1.36
N -1.29 0.12 0.39
C 1.32 -0.63 -2.20
C -3.02 1.01 1.85
H 3.16 -1.13 0.45
O -0.70 1.55 2.04
C 2.44 -0.58 -1.48
H -2.06 -0.18 -0.18
C 0.03 0.13 -0.22
H 0.80 -1.68 0.62
H 0.35 1.17 -0.34
C -0.04 -0.51 -1.58
H -0.53 -1.48 -1.52
C 1.06 -0.62 0.61
C 2.45 -0.42 0.01
H 3.39 -0.66 -1.99
H 2.83 0.58 0.26

Rotational constants (GHz): 1.921, 0.734, 0.568